Reaction thermochemistry, computed (isolated molecules, 298.15 K, machine-learned potential, ±3 kJ/mol)

| reaction | ΔH (kJ/mol) | ΔG (kJ/mol) |
| --- | --- | --- |
| C=CC(Cl)CC + water (O) -> CCC(Cl)C(C)O | -57.9 | -9.4 |
| C=CCC(Cl)CCC(C)=O + hydroxylamine (NO) -> C=CCC(Cl)CCC(C)=NO + water (O) | -39.0 | -31.4 |
| C=CCC(Cl)CCC(F)(F)F + 1,3-butadiene (C=CC=C) -> FC(F)(F)CCC(Cl)CC1CC=CCC1 | -164.7 | -100.4 |
| C=CCC(Cl)CCCc1ccccc1 + bromine (BrBr) -> ClC(CCCc1ccccc1)CC(Br)CBr | -117.5 | -64.4 |
| C=CCC(Cl)CCc1ccc(N)cc1 + water (O) -> Nc1ccc(CCC(Cl)CCCO)cc1 | -35.6 | 12.4 |
| C=CCCCC(Cl)C1CCC1 + hydrogen ([H][H]) -> C=CCCCC(Cl)C(C)CC | -141.0 | -107.7 |